Bonds broken and formed (computed, gas phase, 298.15 K, bond dissociation enthalpies in kcal/mol, from a machine-learned potential, ±0.5 kcal/mol):

CC(C)C=CCCO + [H][H] (hydrogen) -> C=CC(C)C + CCO (ethanol); broken C-C in CC(C)C=CCCO 102.3, H-H in [H][H] (hydrogen) 104.1; formed C-H in C=CC(C)C 111.0, C-H in CCO (ethanol) 101.9; ΔH 206.4 - 212.9 = -6.5 kcal/mol